Bond strengths of C=Cc1ccc(S)o1 (calculated, isolated molecules, 298.15 K, machine-learned potential, ±0.02 eV)

bond,radicals formed,bond dissociation enthalpy (eV)
C-C,[CH]=C + Sc1cc[c]o1,5.461
C-H,C=Cc1c[c]c(S)o1 + [H],5.296
C-H,C=Cc1[c]cc(S)o1 + [H],5.195
C-H,[CH]=Cc1ccc(S)o1 + [H],4.897
C-H,C=[C]c1ccc(S)o1 + [H],4.518
C-S,C=Cc1cc[c]o1 + [SH],4.114
S-H,C=Cc1ccc([S])o1 + [H],3.050